## Conformers, computed (isolated molecules, atoms numbered as in the SMILES, hydrogens last, ±0.004 eV)

### C#C[C@H]1SC[C@H]2CNC[C@@H](B(O)O)[C@H]2S1

| conformer | shape | energy above the lowest (eV) |
| --- | --- | --- |
| 1 | C9-C10-B11-O12 115°; C10-B11-O12-H27 -8°; C10-B11-O13-H28 -1°; C2 on C3 equatorial; C7 on C6 axial; C10 on C14 equatorial; C5 on C6 equatorial; B11 on C10 equatorial; S15 on C14 axial | 0.000 |
| 2 | C9-C10-B11-O12 4°; C10-B11-O12-H27 3°; C10-B11-O13-H28 -179° | 0.021 |
| 3 | C9-C10-B11-O12 4°; C10-B11-O12-H27 180°; C10-B11-O13-H28 -177°; C2 on C3 equatorial; C7 on C6 axial; C10 on C14 equatorial; C5 on C6 equatorial; B11 on C10 equatorial; S15 on C14 axial | 0.026 |
| 4 | C9-C10-B11-O12 110°; C10-B11-O12-H27 -5°; C10-B11-O13-H28 -2° | 0.089 |
| 5 | C9-C10-B11-O12 -177°; C10-B11-O12-H27 -178°; C10-B11-O13-H28 179° | 0.115 |

### C#C[C@H]1SC[C@@H]2CNC[C@H](B(O)O)[C@H]2S1

| conformer | shape | energy above the lowest (eV) |
| --- | --- | --- |
| 1 | C9-C10-B11-O12 -146°; C10-B11-O12-H27 -6°; C10-B11-O13-H28 178°; C2 on C3 equatorial; C7 on C6 equatorial; C10 on C14 equatorial; C5 on C6 equatorial; B11 on C10 equatorial; S15 on C14 equatorial | 0.000 |
| 2 | C9-C10-B11-O12 -141°; C10-B11-O12-H27 -8°; C10-B11-O13-H28 179°; C2 on C3 equatorial; C7 on C6 equatorial; C10 on C14 equatorial; C5 on C6 equatorial; B11 on C10 equatorial; S15 on C14 equatorial | 0.017 |
| 3 | C9-C10-B11-O12 -136°; C10-B11-O12-H27 -11°; C10-B11-O13-H28 0°; C2 on C3 equatorial; C7 on C6 equatorial; C10 on C14 equatorial; C5 on C6 equatorial; B11 on C10 equatorial; S15 on C14 equatorial | 0.180 |
| 4 | C9-C10-B11-O12 110°; C10-B11-O12-H27 -179°; C10-B11-O13-H28 -179°; C2 on C3 equatorial; C7 on C6 equatorial; C10 on C14 equatorial; C5 on C6 equatorial; B11 on C10 equatorial; S15 on C14 equatorial | 0.186 |
| 5 | C9-C10-B11-O12 -65°; C10-B11-O12-H27 -179°; C10-B11-O13-H28 -180°; C2 on C3 equatorial; C7 on C6 equatorial; C10 on C14 equatorial; C5 on C6 equatorial; B11 on C10 equatorial; S15 on C14 equatorial | 0.196 |

### C#C[C@H]1SC[C@@H]2CNC[C@H](B(O)O)[C@@H]2S1

| conformer | shape | energy above the lowest (eV) |
| --- | --- | --- |
| 1 | C9-C10-B11-O12 64°; C10-B11-O12-H27 -179°; C10-B11-O13-H28 7° | 0.000 |
| 2 | C9-C10-B11-O12 -4°; C10-B11-O12-H27 -179°; C10-B11-O13-H28 176° | 0.194 |
| 3 | C9-C10-B11-O12 -1°; C10-B11-O12-H27 -180°; C10-B11-O13-H28 177° | 0.349 |